Distorted molecules: computed positions (bohr) and forces (hartree/bohr, ±0.00018); atoms in the order of the SMILES, hydrogens last

CC[C@H]1C[C@@H]1/C=C\CN:

Energy above the relaxed shape: 0.0056 hartree

atom x y z Fx Fy Fz
C1 3.721 -1.518 3.505 0.0003 0.0003 -0.0006
C2 3.234 1.307 3.249 0.0004 0.0001 -0.0005
C3 0.511 1.876 2.667 -0.0015 0.0002 0.0008
C4 -0.199 4.235 1.287 -0.0004 0.0006 0.0007
C5 -0.384 1.707 -0.040 -0.0514 0.0132 0.0477
C6 -2.903 0.653 -0.570 -0.0011 0.0003 0.0010
C7 -3.580 -0.760 -2.556 -0.0002 -0.0002 -0.0001
C8 -1.889 -1.628 -4.660 -0.0004 -0.0001 0.0001
N9 -1.384 -4.356 -4.673 0.0000 0.0004 -0.0003
H10 5.700 -1.909 3.911 0.0002 0.0000 0.0001
H11 2.590 -2.318 5.027 -0.0003 -0.0002 0.0004
H12 3.218 -2.502 1.767 0.0000 -0.0001 -0.0001
H13 4.412 2.089 1.742 -0.0001 -0.0002 0.0003
H14 3.788 2.277 4.985 0.0000 0.0001 0.0001
H15 -0.834 1.214 4.062 0.0001 0.0002 0.0000
H16 1.308 5.489 0.711 -0.0002 -0.0003 0.0000
H17 -1.954 5.159 1.772 0.0004 -0.0002 0.0000
H18 0.970 1.354 -1.296 0.0537 -0.0139 -0.0502
H19 -4.334 1.086 0.835 -0.0002 -0.0002 0.0000
H20 -5.521 -1.417 -2.647 0.0003 0.0001 0.0001
H21 -2.742 -1.155 -6.477 0.0002 -0.0001 0.0001
H22 -0.082 -0.651 -4.593 0.0005 0.0001 0.0001
H23 -0.754 -4.885 -2.946 0.0002 -0.0001 0.0003
H24 -3.016 -5.314 -4.950 -0.0003 0.0000 0.0000

C=C(C)[C@@H]1CC[C@H](c2ccncc2)CC1:

Energy above the relaxed shape: 0.0179 hartree

atom x y z Fx Fy Fz
C1 -7.988 -1.036 1.308 -0.0146 -0.0229 0.0021
C2 -5.786 -2.227 1.107 0.0153 0.0206 -0.0027
C3 -5.536 -4.959 1.550 0.0269 -0.0202 0.0061
C4 -3.391 -0.736 0.482 -0.0075 -0.0058 -0.0144
C5 -1.821 -2.030 -1.613 -0.0209 0.0462 -0.0207
C6 0.198 -0.123 -2.583 0.0268 -0.0293 0.0224
C7 1.331 1.518 -0.433 -0.0268 -0.0094 0.0270
C8 3.966 2.347 -0.862 0.0055 0.0022 -0.0078
C9 4.599 4.885 -1.161 -0.0455 0.0106 -0.0015
C10 6.989 5.605 -1.741 0.0337 0.0293 0.0095
N11 8.934 3.994 -1.861 -0.0018 0.0063 -0.0061
C12 8.331 1.582 -1.580 0.0292 -0.0199 -0.0029
C13 5.949 0.648 -1.110 -0.0055 0.0097 0.0013
C14 1.032 0.036 2.179 0.0230 -0.0060 -0.0555
C15 -1.678 -0.360 2.785 -0.0260 -0.0091 0.0295
H16 -8.186 0.913 0.872 -0.0019 0.0138 0.0000
H17 -9.679 -2.144 1.795 0.0069 0.0098 -0.0025
H18 -4.970 -6.032 -0.137 -0.0016 0.0066 0.0004
H19 -4.004 -5.365 2.947 -0.0124 0.0027 -0.0074
H20 -7.256 -5.788 2.209 -0.0108 -0.0038 0.0062
H21 -4.045 1.136 -0.260 0.0076 -0.0128 0.0064
H22 -1.061 -3.733 -0.953 0.0167 -0.0242 0.0112
H23 -3.075 -2.502 -3.197 0.0027 -0.0005 0.0027
H24 1.779 -1.156 -3.463 -0.0051 -0.0007 0.0032
H25 -0.475 1.053 -4.036 -0.0160 0.0160 -0.0168
H26 0.114 3.185 -0.211 0.0045 0.0011 -0.0023
H27 3.076 6.329 -1.089 0.0129 -0.0116 0.0015
H28 7.497 7.650 -1.864 -0.0066 -0.0201 -0.0036
H29 9.932 0.244 -1.753 -0.0114 0.0090 0.0019
H30 5.682 -1.334 -0.949 -0.0027 -0.0136 0.0013
H31 2.043 1.020 3.580 0.0098 0.0131 0.0205
H32 2.065 -1.757 1.868 -0.0070 0.0040 0.0049
H33 -1.818 -2.031 4.093 -0.0020 0.0139 -0.0120
H34 -2.449 1.249 3.865 0.0048 -0.0048 -0.0020

NCC(=O)OCBr:

Energy above the relaxed shape: 0.0167 hartree

atom x y z Fx Fy Fz
N1 -0.098 -4.751 0.547 -0.0001 -0.0005 0.0006
C2 0.130 -2.238 1.580 -0.0008 -0.0013 -0.0074
C3 0.122 -0.129 -0.348 -0.0127 -0.0025 -0.1068
O4 -0.194 -0.387 -2.804 0.0165 0.0147 0.1271
O5 0.482 2.144 0.809 -0.0030 -0.0148 -0.0112
C6 0.310 4.263 -0.763 -0.0007 0.0040 -0.0029
Br7 -3.182 5.311 -1.196 0.0009 -0.0003 0.0003
H8 1.350 -5.097 -0.652 -0.0004 0.0003 0.0002
H9 -1.687 -4.874 -0.509 0.0005 0.0003 0.0002
H10 -1.421 -1.865 2.886 -0.0002 0.0005 -0.0004
H11 1.859 -2.076 2.689 0.0003 0.0007 -0.0005
H12 1.032 3.876 -2.639 -0.0002 -0.0007 0.0004
H13 1.269 5.801 0.179 0.0000 -0.0003 0.0004